Computed reaction enthalpies from bond strengths (isolated molecules, 298.15 K, bond dissociation enthalpies in kcal/mol, machine-learned potential, ±0.5 kcal/mol)

NC(=O)CC=CCBr + F -> NC(=O)CF + C=CCBr: ΔH 15.1 kcal/mol
  broken: C-C in NC(=O)CC=CCBr 99.3, F-H in F 136.3
  formed: C-F in NC(=O)CF 108.8, C-H in C=CCBr 111.7

NC(=O)CC=CCC(N)=O + Br -> NC(=O)CC=CBr + CC(N)=O: ΔH 8.2 kcal/mol
  broken: C-C in NC(=O)CC=CCC(N)=O 101.1, Br-H in Br 87.2
  formed: C-Br in NC(=O)CC=CBr 81.6, C-H in CC(N)=O 98.5

NCC=CCON=O + Cl -> NCC=CCl + CON=O: ΔH 9.3 kcal/mol
  broken: C-C in NCC=CCON=O 98.7, Cl-H in Cl 103.0
  formed: C-Cl in NCC=CCl 95.1, C-H in CON=O 97.3

NCC=CCO[N+](=O)[O-] + [H][H] -> C=CCO[N+](=O)[O-] + CN: ΔH -5.3 kcal/mol
  broken: C-C in NCC=CCO[N+](=O)[O-] 95.0, H-H in [H][H] 104.1
  formed: C-H in C=CCO[N+](=O)[O-] 111.7, C-H in CN 92.7